**Geometry of CC(=O)O/C(Cc1ccc(F)cc1)=N/O, C10H10FNO3 (computed, gas phase, Å, at the energy minimum)**

25
C10H10FNO3
C -1.447 -1.977 -1.733
C -0.858 -1.913 -0.361
O -1.447 -2.004 0.680
O 0.489 -1.714 -0.434
C 1.125 -1.466 0.768
C 0.784 -0.211 1.518
C 0.249 0.877 0.624
C 1.107 1.565 -0.234
C 0.630 2.554 -1.085
C -0.723 2.844 -1.063
F -1.194 3.797 -1.884
C -1.604 2.188 -0.225
C -1.106 1.200 0.619
N 2.007 -2.330 1.066
O 2.669 -1.972 2.249
H -0.873 -2.660 -2.354
H -1.386 -0.985 -2.180
H -2.482 -2.290 -1.669
H 0.054 -0.466 2.286
H 1.690 0.113 2.028
H 2.162 1.323 -0.241
H 1.284 3.093 -1.754
H -2.651 2.450 -0.235
H -1.782 0.667 1.274
H 3.305 -2.683 2.341

Rotational constants (GHz): 0.986, 0.389, 0.323